Computed conformers (isolated molecules, atoms numbered as in the SMILES, hydrogens last, ±0.4 kJ/mol)

**CP(C)/C=N/CCN**

conformer,shape,ΔE (kJ/mol)
1,C1-P2-C4-N5 -129°; C4-N5-C6-C7 115°; N5-C6-C7-N8 -64°; C6-C7-N8-H20 -176°,0.0
2,C1-P2-C4-N5 -128°; C4-N5-C6-C7 -122°; N5-C6-C7-N8 64°; C6-C7-N8-H20 176°,0.1
3,C1-P2-C4-N5 -126°; C4-N5-C6-C7 125°; N5-C6-C7-N8 64°; C6-C7-N8-H20 -56°,1.8

**CO/C(CN)=N\CCO**

conformer,shape,ΔE (kJ/mol)
1,C1-O2-C3-C4 -2°; O2-C3-C4-N5 179°; C3-C4-N5-H15 50°; C3-N6-C7-C8 175°; N6-C7-C8-O9 56°; hydrogen bond O9-H···N6 2.27 Å,0.0
2,C1-O2-C3-C4 -6°; O2-C3-C4-N5 -72°; C3-C4-N5-H15 -65°; C3-N6-C7-C8 173°; N6-C7-C8-O9 56°; hydrogen bond O9-H···N6 2.26 Å,1.1
3,C1-O2-C3-C4 9°; O2-C3-C4-N5 70°; C3-C4-N5-H15 64°; C3-N6-C7-C8 171°; N6-C7-C8-O9 56°; hydrogen bond O9-H···N6 2.25 Å,1.1

**CP(C)[C@@H]1CC[C@@]23CC[C@H]2CC[C@@H]3C1**

conformer,shape,ΔE (kJ/mol)
1,C1-P2-C4-C5 -166°; P2 on C4 equatorial; C8 on C7 axial; C10 on C7 equatorial; C12 on C13 equatorial,0.0
2,C1-P2-C4-C5 80°; P2 on C4 equatorial; C8 on C7 axial; C10 on C7 equatorial; C12 on C13 equatorial,3.8

**CP(C)[C@@H]1CC[C@@]23CC[C@H]2CC[C@H]3C1**

conformer,shape,ΔE (kJ/mol)
1,C1-P2-C4-C5 -71°; P2 on C4 equatorial; C8 on C7 axial; C10 on C7 equatorial; C12 on C13 axial,0.0
2,C1-P2-C4-C5 44°; P2 on C4 equatorial; C8 on C7 axial; C10 on C7 equatorial; C12 on C13 axial,4.0
3,C1-P2-C4-C5 -172°,18.0
4,C1-P2-C4-C5 -175°,22.2
5,C1-P2-C4-C5 44°,27.7

**CC(C)CC(=O)/C=C(/O)[C@@H]1CO1**

conformer,shape,ΔE (kJ/mol)
1,C1-C2-C4-C5 -69°; C2-C4-C5-O6 -13°; C4-C5-C7-C8 -175°; C7-C8-O9-H23 -173°; C7-C8-C10-C11 -120°; hydrogen bond O9-H···O12 1.93 Å,0.0
2,C1-C2-C4-C5 69°; C2-C4-C5-O6 16°; C4-C5-C7-C8 -170°; C7-C8-O9-H23 -173°; C7-C8-C10-C11 -121°; hydrogen bond O9-H···O12 1.92 Å,0.0
3,C1-C2-C4-C5 -179°; C2-C4-C5-O6 -111°; C4-C5-C7-C8 -168°; C7-C8-O9-H23 -173°; C7-C8-C10-C11 -121°; hydrogen bond O9-H···O12 1.93 Å,0.9
4,C1-C2-C4-C5 177°; C2-C4-C5-O6 106°; C4-C5-C7-C8 -176°; C7-C8-O9-H23 -174°; C7-C8-C10-C11 -120°; hydrogen bond O9-H···O12 1.92 Å,1.5
5,C1-C2-C4-C5 63°; C2-C4-C5-O6 1°; C4-C5-C7-C8 -173°; C7-C8-O9-H23 -173°; C7-C8-C10-C11 -120°; hydrogen bond O9-H···O12 1.92 Å,6.4

**CC(C)CC(=O)/C=C(\O)[C@@H]1CO1**

conformer,shape,ΔE (kJ/mol)
1,C1-C2-C4-C5 -68°; C2-C4-C5-O6 -17°; C4-C5-C7-C8 179°; C7-C8-O9-H23 -1°; C7-C8-C10-C11 64°; hydrogen bond O9-H···O6 1.65 Å,0.0
2,C1-C2-C4-C5 -61°; C2-C4-C5-O6 111°; C4-C5-C7-C8 178°; C7-C8-O9-H23 0°; C7-C8-C10-C11 64°; hydrogen bond O9-H···O6 1.64 Å,0.1
3,C1-C2-C4-C5 62°; C2-C4-C5-O6 61°; C4-C5-C7-C8 179°; C7-C8-O9-H23 0°; C7-C8-C10-C11 62°; hydrogen bond O9-H···O6 1.63 Å,0.4
4,C1-C2-C4-C5 -60°; C2-C4-C5-O6 89°; C4-C5-C7-C8 179°; C7-C8-O9-H23 0°; C7-C8-C10-C11 63°; hydrogen bond O9-H···O6 1.63 Å,4.3
5,C1-C2-C4-C5 66°; C2-C4-C5-O6 -9°; C4-C5-C7-C8 -180°; C7-C8-O9-H23 0°; C7-C8-C10-C11 64°; hydrogen bond O9-H···O6 1.65 Å,6.8